Electron affinities of radicals, computed (isolated molecules, 298.15 K, ±2 kJ/mol):

radical: anion | electron affinity (kJ/mol)
COC(=O)[C]1CCC(C=O)C1=O: COC(=O)[C-]1CCC(C=O)C1=O | 281
COC(=O)C1CC[C](C=O)C1=O: COC(=O)C1CC[C-](C=O)C1=O | 289